## Effects of one substituent (calculated, isolated molecules, 298.15 K, ±0.5 kcal/mol)

### Bond dissociation enthalpy

| substituent | molecule | product | bond dissociation enthalpy (kcal/mol) |
| --- | --- | --- | --- |
| trifluoromethyl | CC(C)(C)c1cc(C(F)(F)F)n[nH]1 | CC(C)(C)C1=CC(C(F)(F)F)=N[N]1 + [H] | 107.0 |
| hydroxy | CC(C)(C)c1cc(O)n[nH]1 | CC(C)(C)C1=CC(O)=N[N]1 + [H] | 95.9 |
| hydroxymethyl | CC(C)(C)c1cc(CO)n[nH]1 | CC(C)(C)C1=CC(CO)=N[N]1 + [H] | 103.2 |
| phenyl | CC(C)(C)c1cc(-c2ccccc2)n[nH]1 | CC(C)(C)C1=CC(c2ccccc2)=N[N]1 + [H] | 98.1 |
| methylthio | CSc1cc(C(C)(C)C)[nH]n1 | CSC1=N[N]C(C(C)(C)C)=C1 + [H] | 94.6 |
| nitro | CC(C)(C)c1cc([N+](=O)[O-])n[nH]1 | CC(C)(C)C1=CC([N+](=O)[O-])=N[N]1 + [H] | 108.3 |
| benzyl | CC(C)(C)c1cc(Cc2ccccc2)n[nH]1 | CC(C)(C)C1=CC(Cc2ccccc2)=N[N]1 + [H] | 101.9 |
| bromo | CC(C)(C)c1cc(Br)n[nH]1 | CC(C)(C)C1=CC(Br)=N[N]1 + [H] | 102.0 |
| dimethylamino | CN(C)c1cc(C(C)(C)C)[nH]n1 | CN(C)C1=N[N]C(C(C)(C)C)=C1 + [H] | 87.7 |
| cyano | CC(C)(C)c1cc(C#N)n[nH]1 | CC(C)(C)C1=CC(C#N)=N[N]1 + [H] | 105.5 |
| ethyl | CCc1cc(C(C)(C)C)[nH]n1 | CCC1=N[N]C(C(C)(C)C)=C1 + [H] | 101.7 |
| aminomethyl | CC(C)(C)c1cc(CN)n[nH]1 | CC(C)(C)C1=CC(CN)=N[N]1 + [H] | 101.8 |

| substituent | molecule | product | bond dissociation enthalpy (kcal/mol) |
| --- | --- | --- | --- |
| bromo | C#CCCC(O)(O)Br | C#CCC[C](O)Br + [OH] | 98.7 |
| cyanomethyl | C#CCCC(O)(O)CC#N | C#CCC[C](O)CC#N + [OH] | 99.6 |
| 2-hydroxyethyl | C#CCCC(O)(O)CCO | C#CCC[C](O)CCO + [OH] | 100.5 |
| ethyl | C#CCCC(O)(O)CC | C#CCC[C](O)CC + [OH] | 100.0 |
| methylsulfinyl | C#CCCC(O)(O)S(C)=O | C#CCC[C](O)S(C)=O + [OH] | 96.7 |
| H | C#CCCC(O)O | C#CCC[CH]O + [OH] | 99.5 |
| acetamido | C#CCCC(O)(O)NC(C)=O | C#CCC[C](O)NC(C)=O + [OH] | 98.3 |

### Proton affinity

| substituent | molecule | product | proton affinity (kcal/mol) |
| --- | --- | --- | --- |
| bromo | C#CN1CCC(Br)CC1 | C#C[NH+]1CCC(Br)CC1 | 209.5 |
| methyl | C#CN1CCC(C)CC1 | C#C[NH+]1CCC(C)CC1 | 213.6 |
| dimethylamino | C#CN1CCC(N(C)C)CC1 | C#C[NH+]1CCC(N(C)C)CC1 | 221.4 |
| hydroxy | C#CN1CCC(O)CC1 | C#C[NH+]1CCC(O)CC1 | 213.8 |
| methoxy | C#CN1CCC(OC)CC1 | C#C[NH+]1CCC(OC)CC1 | 215.0 |
| cyclopropyl | C#CN1CCC(C2CC2)CC1 | C#C[NH+]1CCC(C2CC2)CC1 | 214.3 |
| trifluoromethyl | C#CN1CCC(C(F)(F)F)CC1 | C#C[NH+]1CCC(C(F)(F)F)CC1 | 206.0 |
| aminomethyl | C#CN1CCC(CN)CC1 | C#C[NH+]1CCC(CN)CC1 | 222.9 |
| amino | C#CN1CCC(N)CC1 | C#C[NH+]1CCC(N)CC1 | 218.1 |
| methylthio | C#CN1CCC(SC)CC1 | C#C[NH+]1CCC(SC)CC1 | 213.5 |
| mercapto | C#CN1CCC(S)CC1 | C#C[NH+]1CCC(S)CC1 | 210.4 |
| cyano | C#CN1CCC(C#N)CC1 | C#C[NH+]1CCC(C#N)CC1 | 205.7 |